**Computed acidities (isolated molecules, 298.15 K, ±0.03 eV)**

**C=CC(OCC=CC(N)=O)c1ccc(OC)cc1**

ion formed	atom	deprotonation enthalpy (eV)
C=CC(OCC=CC([NH-])=O)c1ccc(OC)cc1	N	15.384

**C=CC(OCC=CC1CCC1)C(=O)OC**

ion formed	atom	deprotonation enthalpy (eV)
C=C[C-](OCC=CC1CCC1)C(=O)OC	C	15.364

**C=CC(OCC=CC1CO1)C(=O)O**

ion formed	atom	deprotonation enthalpy (eV)
C=CC(OCC=CC1CO1)C(=O)[O-]	O	14.510
C=C[C-](OCC=CC1CO1)C(=O)O	C	15.174

**C=CC(OCC=CCC(=O)O)C(F)(F)F**

ion formed	atom	deprotonation enthalpy (eV)
C=CC(OCC=CCC(=O)[O-])C(F)(F)F	O	14.442
C=CC(OCC=C[CH-]C(=O)O)C(F)(F)F	C	14.905

**C=CC(OCC=CCCO)C(=O)OC**

ion formed	atom	deprotonation enthalpy (eV)
C=C[C-](OCC=CCCO)C(=O)OC	C	15.050
C=CC(OCC=CCC[O-])C(=O)OC	O	15.969

**C=CC(OCC=CCCO)N(C)C**

ion formed	atom	deprotonation enthalpy (eV)
C=CC(OCC=CCC[O-])N(C)C	O	15.925